Geometry (computed, gas phase, Å, at the energy minimum)

CS/C=C/[C@H](O)CF, C5H9FOS

17
CS/C=C/[C@H](O)CF
C -1.66 3.06 -0.64
S -0.83 2.32 0.77
C -0.35 0.80 0.05
C 0.71 0.10 0.46
C 1.05 -1.26 -0.08
O 0.20 -1.57 -1.17
C 0.90 -2.30 1.01
F 1.25 -3.54 0.48
H -2.11 3.99 -0.28
H -0.96 3.29 -1.44
H -2.45 2.41 -1.00
H -0.99 0.40 -0.73
H 1.37 0.49 1.22
H 2.10 -1.26 -0.41
H 0.38 -2.48 -1.41
H -0.14 -2.36 1.33
H 1.55 -2.10 1.85

Rotational constants (GHz): 5.259, 0.607, 0.565

CS/C=C\[C@H](O)CF, C5H9FOS

17
CS/C=C\[C@H](O)CF
C 3.11 0.74 0.81
S 1.69 -0.26 0.35
C 0.41 0.89 0.65
C -0.81 0.80 0.10
C -1.22 -0.26 -0.86
O -2.27 0.26 -1.66
C -1.70 -1.49 -0.11
F -2.11 -2.44 -1.05
H 3.23 1.58 0.14
H 3.01 1.09 1.84
H 3.98 0.10 0.75
H 0.64 1.67 1.36
H -1.57 1.52 0.37
H -0.36 -0.55 -1.48
H -2.59 -0.46 -2.21
H -0.90 -1.93 0.48
H -2.55 -1.25 0.52

Rotational constants (GHz): 3.413, 0.793, 0.696

CS/C=C/[C@H](O)CO, C5H10O2S

18
CS/C=C/[C@H](O)CO
C 3.35 -1.24 0.33
S 2.46 0.30 0.63
C 0.84 -0.22 0.23
C -0.25 0.33 0.77
C -1.65 -0.01 0.33
O -1.69 -1.09 -0.58
C -2.32 1.21 -0.29
O -1.71 1.51 -1.53
H 3.07 -2.00 1.05
H 3.16 -1.60 -0.68
H 4.41 -1.02 0.43
H 0.74 -0.99 -0.52
H -0.16 1.08 1.55
H -2.24 -0.32 1.21
H -1.59 -0.70 -1.45
H -2.28 2.06 0.40
H -3.36 0.98 -0.52
H -0.79 1.73 -1.36

Rotational constants (GHz): 3.608, 0.737, 0.693

CS/C=C\[C@H](O)CO, C5H10O2S

18
CS/C=C\[C@H](O)CO
C -2.57 -2.41 -0.06
S -1.73 -0.89 0.42
C -0.09 -1.31 -0.04
C 0.88 -0.42 -0.28
C 0.70 1.06 -0.26
O 1.41 1.67 -1.34
C 1.29 1.68 0.99
O 1.15 3.08 0.98
H -3.60 -2.31 0.26
H -2.12 -3.26 0.43
H -2.54 -2.54 -1.14
H 0.12 -2.37 -0.06
H 1.88 -0.78 -0.49
H -0.36 1.32 -0.32
H 1.00 1.40 -2.16
H 0.76 1.31 1.86
H 2.34 1.39 1.07
H 1.48 3.38 0.13

Rotational constants (GHz): 3.672, 0.746, 0.686